## Calculated effects of one substituent (isolated molecules, 298.15 K, ±0.6 kcal/mol)

### Bond dissociation enthalpy

substituent	molecule	product	bond dissociation enthalpy (kcal/mol)
H	CC(C#N)OC(F)(F)F	C[C](C#N)OC(F)(F)F + [H]	90.6
chloro	N#CC(CCl)OC(F)(F)F	N#C[C](CCl)OC(F)(F)F + [H]	90.9
4-nitrophenyl	N#CC(Cc1ccc([N+](=O)[O-])cc1)OC(F)(F)F	N#C[C](Cc1ccc([N+](=O)[O-])cc1)OC(F)(F)F + [H]	91.4
cyano	N#CCC(C#N)OC(F)(F)F	N#CC[C](C#N)OC(F)(F)F + [H]	92.2
carbamoyl	N#CC(CC(N)=O)OC(F)(F)F	N#C[C](CC(N)=O)OC(F)(F)F + [H]	93.1

### Oxime formation with NO

substituent	molecule	product	reaction enthalpy (kcal/mol)
propargyl	C#CCC(CC=O)CCCl	C#CCC(CC=NO)CCCl + O	-13.4
ethyl	CCC(CC=O)CCCl	CCC(CC=NO)CCCl + O	-13.3
H	O=CCCCCCl	ON=CCCCCCl + O	-12.7
tert-butyl	CC(C)(C)C(CC=O)CCCl	CC(C)(C)C(CC=NO)CCCl + O	-12.5
fluoromethyl	O=CCC(CF)CCCl	ON=CCC(CF)CCCl + O	-12.3